# Computed geometry and vibrations (gas phase, Å, at the energy minimum)

## COC(=O)[C@@H]1C(=O)N[C@H]1c1ccncc1, C10H10N2O3

Frequencies (harmonic, cm-1): 26, 35, 45, 73, 100, 150, 163, 197, 224, 242, 315, 346, 382, 407, 428, 484, 571, 604, 614, 674, 696, 756, 759, 812, 835, 862, 892, 941, 975, 983, 1000, 1007, 1008, 1021, 1087, 1089, 1106, 1160, 1177, 1185, 1204, 1229, 1232, 1243, 1267, 1272, 1341, 1369, 1390, 1411, 1449, 1481, 1498, 1507, 1532, 1614, 1649, 1788, 1869, 3070, 3091, 3132, 3154, 3173, 3175, 3188, 3190, 3201, 3616
Zero-point energy: 5.255 eV
Entropy at 298.15 K (vibrations below 60 cm^-1 counted as 60): 488.6 J/(mol K)
Rotational constants (GHz): 1.101, 0.354, 0.300

25
COC(=O)[C@@H]1C(=O)N[C@H]1c1ccncc1 C10H10N2O3
C 3.22 -1.92 -2.18
O 2.02 -1.85 -1.39
C 1.36 -0.70 -1.49
O 1.73 0.25 -2.14
C 0.07 -0.76 -0.72
C -1.16 -1.09 -1.61
O -1.46 -1.99 -2.34
N -1.77 0.08 -1.25
C -0.64 0.60 -0.48
C -0.92 0.96 0.95
C -1.98 0.40 1.65
C -2.15 0.73 2.99
N -1.34 1.57 3.66
C -0.33 2.10 2.97
C -0.08 1.83 1.63
H 3.63 -2.91 -1.99
H 3.91 -1.15 -1.87
H 2.98 -1.80 -3.23
H 0.15 -1.40 0.15
H -2.56 0.55 -1.67
H -0.11 1.41 -0.99
H -2.67 -0.28 1.17
H -2.97 0.31 3.56
H 0.31 2.78 3.52
H 0.76 2.30 1.12

## COC(=O)[C@@H]1CC(=O)N1, C5H7NO3

Frequencies (harmonic, cm-1): 38, 67, 124, 150, 201, 289, 332, 393, 412, 494, 558, 657, 757, 768, 843, 941, 998, 1011, 1031, 1093, 1119, 1185, 1189, 1200, 1220, 1257, 1287, 1366, 1415, 1466, 1482, 1498, 1508, 1804, 1870, 3070, 3095, 3104, 3154, 3172, 3187, 3619
Zero-point energy: 3.374 eV
Entropy at 298.15 K (vibrations below 60 cm^-1 counted as 60): 391.6 J/(mol K)
Rotational constants (GHz): 4.590, 0.918, 0.859

16
COC(=O)[C@@H]1CC(=O)N1 C5H7NO3
C -1.80 -1.79 -1.28
O -1.39 -0.54 -0.70
C -0.38 -0.64 0.16
O 0.17 -1.67 0.46
C -0.01 0.72 0.70
C 0.88 1.57 -0.25
C 1.98 1.35 0.81
O 3.14 1.60 0.90
N 1.09 0.70 1.65
H -2.64 -1.55 -1.93
H -0.99 -2.22 -1.86
H -2.10 -2.48 -0.50
H -0.91 1.22 1.06
H 0.57 2.60 -0.37
H 1.10 1.11 -1.21
H 1.29 0.03 2.37

## COC(=O)[C@@H]1NC(=O)[C@H]1C1CCC1, C9H13NO3

Frequencies (harmonic, cm-1): 38, 51, 56, 86, 107, 145, 149, 172, 202, 260, 320, 348, 383, 401, 450, 539, 600, 690, 726, 744, 770, 793, 836, 880, 915, 939, 944, 964, 985, 1012, 1018, 1070, 1091, 1118, 1155, 1173, 1186, 1200, 1212, 1219, 1243, 1256, 1262, 1266, 1272, 1285, 1297, 1345, 1367, 1382, 1416, 1481, 1486, 1492, 1497, 1509, 1520, 1802, 1854, 3050, 3058, 3068, 3069, 3071, 3075, 3079, 3116, 3126, 3139, 3152, 3184, 3620
Zero-point energy: 5.876 eV
Entropy at 298.15 K (vibrations below 60 cm^-1 counted as 60): 479.1 J/(mol K)
Rotational constants (GHz): 1.399, 0.491, 0.407

26
COC(=O)[C@@H]1NC(=O)[C@H]1C1CCC1 C9H13NO3
C -4.04 -0.98 -0.62
O -2.75 -0.35 -0.55
C -1.82 -0.89 -1.33
O -2.01 -1.83 -2.06
C -0.51 -0.17 -1.17
N 0.58 -0.71 -1.95
C 1.32 -1.14 -0.88
O 2.35 -1.74 -0.78
C 0.29 -0.55 0.11
C 0.77 0.58 0.99
C 1.93 0.30 1.97
C 2.46 1.72 1.67
C 1.63 1.71 0.36
H -3.96 -2.02 -0.34
H -4.67 -0.44 0.07
H -4.43 -0.91 -1.63
H -0.66 0.91 -1.28
H 0.60 -1.02 -2.91
H -0.19 -1.34 0.70
H -0.08 1.01 1.52
H 1.67 0.06 3.00
H 2.59 -0.46 1.57
H 3.53 1.85 1.58
H 2.07 2.45 2.37
H 2.22 1.33 -0.47
H 1.12 2.62 0.06